Relaxed molecules, calculated positions (Å). Atoms in the order of the SMILES, hydrogens last

atom	x (Å)	y (Å)	z (Å)
C1	0.250	-2.187	2.225
O2	0.160	-1.682	0.911
C3	-1.021	-0.929	0.729
C4	-0.996	-0.386	-0.682
C5	-2.062	0.667	-0.969
O6	-1.542	1.457	-2.053
C7	-0.203	1.319	-2.147
O8	0.461	1.916	-2.943
C9	0.289	0.332	-1.092
C10	0.955	1.162	0.001
C11	2.443	1.295	-0.103
O12	0.296	1.710	0.857
H13	-0.590	-2.849	2.450
H14	0.264	-1.373	2.955
H15	1.177	-2.749	2.294
H16	-1.902	-1.565	0.872
H17	-1.061	-0.114	1.456
H18	-1.127	-1.219	-1.375
H19	-2.218	1.323	-0.112
H20	-3.009	0.252	-1.298
H21	1.024	-0.326	-1.547
H22	2.698	1.644	-1.107
H23	2.814	1.989	0.645
H24	2.901	0.315	0.029

Bonds of each atom but hydrogen, with their lengths:
C1: O2 1.411, H13 1.093, H14 1.093, H15 1.086
O2: C1 1.411, C3 1.412
C3: O2 1.412, C4 1.512, H16 1.096, H17 1.093
C4: C3 1.512, C5 1.526, C9 1.528, H18 1.091
C5: C4 1.526, O6 1.439, H19 1.090, H20 1.085
O6: C5 1.439, C7 1.349
C7: O6 1.349, O8 1.196, C9 1.526
O8: C7 1.196
C9: C4 1.528, C7 1.526, C10 1.525, H21 1.086
C10: C9 1.525, C11 1.498, O12 1.211
C11: C10 1.498, H22 1.093, H23 1.086, H24 1.090
O12: C10 1.211

Double bonds: C7=O8, C10=O12

SMILES: COC[C@H]1COC(=O)[C@H]1C(C)=O

atom	x (Å)	y (Å)	z (Å)
N1	-3.066	0.630	0.413
C2	-2.199	0.780	-0.336
C3	-1.104	0.971	-1.289
C4	0.281	1.157	-0.639
C5	0.330	2.414	0.180
C6	0.536	2.439	1.498
C7	0.724	1.209	2.333
C8	0.263	-0.050	1.608
C9	0.780	-0.062	0.171
C10	0.452	-1.338	-0.518
C11	-0.392	-2.365	-0.244
C12	-0.304	-3.269	-1.355
C13	0.581	-2.719	-2.217
O14	1.055	-1.538	-1.729
H15	-1.336	1.856	-1.882
H16	-1.093	0.115	-1.965
H17	0.960	1.276	-1.487
H18	0.188	3.347	-0.353
H19	0.577	3.397	2.003
H20	1.780	1.121	2.608
H21	0.177	1.319	3.270
H22	-0.826	-0.093	1.614
H23	0.626	-0.937	2.127
H24	1.870	0.027	0.210
H25	-1.008	-2.463	0.631
H26	-0.829	-4.198	-1.486
H27	0.976	-3.025	-3.168

Bonds of each atom but hydrogen, with their lengths:
N1: C2 1.156
C2: N1 1.156, C3 1.464
C3: C2 1.464, C4 1.541, H15 1.090, H16 1.091
C4: C3 1.541, C5 1.501, C9 1.546, H17 1.093
C5: C4 1.501, C6 1.334, H18 1.084
C6: C5 1.334, C7 1.498, H19 1.084
C7: C6 1.498, C8 1.524, H20 1.095, H21 1.091
C8: C7 1.524, C9 1.527, H22 1.090, H23 1.090
C9: C4 1.546, C8 1.527, C10 1.487, H24 1.094
C10: C9 1.487, C11 1.357, O14 1.368
C11: C10 1.357, C12 1.435, H25 1.075
C12: C11 1.435, C13 1.352, H26 1.075
C13: C12 1.352, O14 1.363, H27 1.074
O14: C10 1.368, C13 1.363

Double bond: C5=C6
Triple bond: N1#C2
Aromatic bonds: C10:C11, C10:O14, C11:C12, C12:C13, C13:O14

SMILES: N#CC[C@H]1C=CCC[C@H]1c1ccco1

atom	x (Å)	y (Å)	z (Å)
C1	0.638	1.624	1.548
C2	1.240	0.445	0.862
C3	0.660	-0.370	-0.020
Si4	-1.096	-0.247	-0.642
C5	-1.316	-1.659	-1.842
C6	-1.383	1.371	-1.532
C7	-2.322	-0.430	0.758
O8	2.560	0.343	1.324
C9	3.381	-0.626	0.881
F10	3.590	-0.567	-0.435
F11	4.545	-0.462	1.488
F12	2.938	-1.851	1.161
H13	-0.390	1.771	1.238
H14	0.667	1.483	2.628
H15	1.210	2.522	1.316
H16	1.250	-1.185	-0.422
H17	-0.613	-1.581	-2.673
H18	-1.149	-2.619	-1.352
H19	-2.325	-1.666	-2.257
H20	-2.383	1.395	-1.967
H21	-0.663	1.501	-2.340
H22	-1.292	2.231	-0.867
H23	-2.255	0.389	1.475
H24	-2.152	-1.361	1.301
H25	-3.342	-0.448	0.371

Bonds of each atom but hydrogen, with their lengths:
C1: C2 1.491, H13 1.084, H14 1.090, H15 1.090
C2: C1 1.491, C3 1.334, O8 1.402
C3: C2 1.334, Si4 1.867, H16 1.083
Si4: C3 1.867, C5 1.866, C6 1.869, C7 1.870
C5: Si4 1.866, H17 1.091, H18 1.091, H19 1.091
C6: Si4 1.869, H20 1.091, H21 1.090, H22 1.091
C7: Si4 1.870, H23 1.091, H24 1.091, H25 1.091
O8: C2 1.402, C9 1.345
C9: O8 1.345, F10 1.334, F11 1.323, F12 1.332
F10: C9 1.334
F11: C9 1.323
F12: C9 1.332

Double bond: C2=C3

SMILES: C/C(=C\[Si](C)(C)C)OC(F)(F)F

atom	x (Å)	y (Å)	z (Å)
C1	-1.892	0.319	0.732
Si2	-0.489	-0.878	0.485
C3	0.537	-1.071	2.025
C4	-1.142	-2.532	-0.083
C5	0.662	-0.172	-0.889
C6	1.539	-1.301	-1.322
O7	2.632	-1.544	-0.862
C8	1.438	0.981	-0.340
C9	1.141	2.281	-0.427
C10	-0.042	2.859	-1.120
Cl11	-0.973	3.916	0.001
H12	-2.506	0.406	-0.165
H13	-1.535	1.314	0.998
H14	-2.538	-0.031	1.540
H15	-0.028	-1.600	2.795
H16	0.830	-0.102	2.427
H17	1.443	-1.640	1.818
H18	-0.345	-3.270	-0.176
H19	-1.866	-2.917	0.638
H20	-1.648	-2.456	-1.047
H21	0.009	0.099	-1.721
H22	1.100	-1.968	-2.086
H23	2.345	0.698	0.180
H24	1.815	2.999	0.023
H25	0.247	3.503	-1.946
H26	-0.736	2.105	-1.476

Bonds of each atom but hydrogen, with their lengths:
C1: Si2 1.861, H12 1.090, H13 1.090, H14 1.092
Si2: C1 1.861, C3 1.861, C4 1.867, C5 1.926
C3: Si2 1.861, H15 1.092, H16 1.089, H17 1.090
C4: Si2 1.867, H18 1.090, H19 1.092, H20 1.091
C5: Si2 1.926, C6 1.494, C8 1.494, H21 1.092
C6: C5 1.494, O7 1.210, H22 1.105
O7: C6 1.210
C8: C5 1.494, C9 1.336, H23 1.083
C9: C8 1.336, C10 1.488, H24 1.083
C10: C9 1.488, Cl11 1.800, H25 1.087, H26 1.085
Cl11: C10 1.800

Double bonds: C6=O7, C8=C9

SMILES: C[Si](C)(C)[C@H](C=O)/C=C\CCl

atom	x (Å)	y (Å)	z (Å)
N1	1.295	1.736	-1.661
C2	1.373	1.364	-0.570
C3	1.446	0.862	0.802
C4	0.495	-0.311	1.045
S5	-1.254	0.098	0.885
C6	-1.550	-0.222	-0.871
S7	-1.219	-1.907	-1.433
H8	2.474	0.552	0.996
H9	1.210	1.682	1.479
H10	0.710	-1.144	0.375
H11	0.628	-0.661	2.067
H12	-0.940	0.426	-1.496
H13	-2.595	0.033	-1.026
H14	-2.073	-2.507	-0.595

Bonds of each atom but hydrogen, with their lengths:
N1: C2 1.155
C2: N1 1.155, C3 1.463
C3: C2 1.463, C4 1.530, H8 1.091, H9 1.089
C4: C3 1.530, S5 1.803, H10 1.090, H11 1.088
S5: C4 1.803, C6 1.809
C6: S5 1.809, S7 1.807, H12 1.087, H13 1.087
S7: C6 1.807, H14 1.338

Triple bond: N1#C2

SMILES: N#CCCSCS

atom	x (Å)	y (Å)	z (Å)
N1	-2.509	-3.533	4.561
C2	-2.097	-2.470	4.369
C3	-1.602	-1.110	4.123
N4	-0.631	-1.114	3.043
C5	-0.928	-0.404	2.025
C6	-0.041	-0.313	0.883
C7	-0.360	0.438	-0.184
C8	0.432	0.619	-1.400
C9	1.655	-0.029	-1.611
C10	2.369	0.180	-2.781
C11	1.878	1.039	-3.762
C12	0.664	1.685	-3.567
C13	-0.051	1.475	-2.393
H14	-1.115	-0.763	5.034
H15	-2.464	-0.462	3.927
H16	-1.864	0.164	1.971
H17	0.877	-0.881	0.944
H18	-1.301	0.979	-0.159
H19	2.049	-0.700	-0.862
H20	3.312	-0.328	-2.929
H21	2.439	1.198	-4.671
H22	0.276	2.351	-4.322
H23	-0.996	1.980	-2.240

Bonds of each atom but hydrogen, with their lengths:
N1: C2 1.156
C2: N1 1.156, C3 1.468
C3: C2 1.468, N4 1.452, H14 1.090, H15 1.096
N4: C3 1.452, C5 1.276
C5: N4 1.276, C6 1.449, H16 1.096
C6: C5 1.449, C7 1.343, H17 1.081
C7: C6 1.343, C8 1.462, H18 1.086
C8: C7 1.462, C9 1.400, C13 1.397
C9: C8 1.400, C10 1.386, H19 1.080
C10: C9 1.386, C11 1.393, H20 1.081
C11: C10 1.393, C12 1.389, H21 1.080
C12: C11 1.389, C13 1.391, H22 1.079
C13: C8 1.397, C12 1.391, H23 1.082

Double bonds: N4=C5, C6=C7
Triple bond: N1#C2
Aromatic bonds: C8:C9, C8:C13, C9:C10, C10:C11, C11:C12, C12:C13

SMILES: N#CC/N=C/C=C/c1ccccc1